# Computed tautomers (gas phase, 298.15 K, ±0.3 to 0.7 kcal/mol)

| tautomer A | tautomer B | ΔH (A to B) (kcal/mol) | ΔG (A to B) (kcal/mol) |
| --- | --- | --- | --- |
| CC(=O)CC(=O)CC(=O)c1ccc(Cl)cc1 | CC(=O)CC(O)=CC(=O)c1ccc(Cl)cc1 | -2.3 | -1.6 |
| CC(=O)CC(=O)CC(=O)c1ccc(Cl)cc1 | C=C(O)CC(=O)CC(=O)c1ccc(Cl)cc1 | 9.8 | 11.1 |
| CC(=O)CC(=O)CC(=O)c1ccc(Cl)cc1 | CC(=O)C=C(O)CC(=O)c1ccc(Cl)cc1 | -2.6 | -2.0 |
| CC(=O)CC(=O)CC(=O)c1ccc(Cl)cc1 | CC(O)=CC(O)=CC(=O)c1ccc(Cl)cc1 | -3.1 | -1.5 |
| CC(=O)CC(=O)Cl | C=C(O)CC(=O)Cl | 10.6 | 11.7 |
| CC(=O)CC(=O)Cl | C=C(O)C=C(O)Cl | 22.3 | 23.7 |
| CC(=O)CC(=O)Cl | CC(O)=CC(=O)Cl | -3.6 | -2.2 |
| CC(=O)CC(=O)Cl | CC(=O)C=C(O)Cl | 3.3 | 4.5 |
| CC(=O)CC(=O)N(C)C | CC(O)=CC(=O)N(C)C | -1.9 | -1.2 |
| CC(=O)CC(=O)N(C)C | C=C(O)C=C(O)N(C)C | 27.6 | 29.0 |
| CC(=O)CC(=O)N(C)C | CC(=O)C=C(O)N(C)C | 1.8 | 2.2 |
| CC(=O)CC(=O)N(C)C | C=C(O)CC(=O)N(C)C | 10.2 | 10.9 |